Calculated conformers (isolated molecules, atoms numbered as in the SMILES, hydrogens last, machine-learned potential, ±0.4 kJ/mol):

C[C@@H](CN(C)C)OC(=O)CC=O

{"conformer": "1", "shape": "C1-C2-C3-N4 178°; C2-C3-N4-C5 -163°; C1-C2-O7-C8 141°; C2-O7-C8-O9 -10°; O7-C8-C10-C11 151°", "delta_e_kj_per_mol": 0.0}
{"conformer": "2", "shape": "C1-C2-C3-N4 178°; C2-C3-N4-C5 74°; C1-C2-O7-C8 141°; C2-O7-C8-O9 -10°; O7-C8-C10-C11 174°", "delta_e_kj_per_mol": 0.4}
{"conformer": "3", "shape": "C1-C2-C3-N4 -72°; C2-C3-N4-C5 -81°; C1-C2-O7-C8 153°; C2-O7-C8-O9 4°; O7-C8-C10-C11 84°", "delta_e_kj_per_mol": 6.0}
{"conformer": "4", "shape": "C1-C2-C3-N4 -59°; C2-C3-N4-C5 170°; C1-C2-O7-C8 87°; C2-O7-C8-O9 -4°; O7-C8-C10-C11 -80°", "delta_e_kj_per_mol": 6.6}
{"conformer": "5", "shape": "C1-C2-C3-N4 -59°; C2-C3-N4-C5 169°; C1-C2-O7-C8 85°; C2-O7-C8-O9 1°; O7-C8-C10-C11 -32°", "delta_e_kj_per_mol": 7.7}

O=CC[C@@H](CC(F)F)OC(F)(F)F

{"conformer": "1", "shape": "O1-C2-C3-C4 1°; C2-C3-C4-C5 73°; C3-C4-C5-C6 -177°; C4-C5-C6-F7 64°; C3-C4-O9-C10 103°", "delta_e_kj_per_mol": 0.0}
{"conformer": "2", "shape": "O1-C2-C3-C4 9°; C2-C3-C4-C5 85°; C3-C4-C5-C6 -57°; C4-C5-C6-F7 72°; C3-C4-O9-C10 126°", "delta_e_kj_per_mol": 3.4}
{"conformer": "3", "shape": "O1-C2-C3-C4 115°; C2-C3-C4-C5 -59°; C3-C4-C5-C6 -173°; C4-C5-C6-F7 63°; C3-C4-O9-C10 102°", "delta_e_kj_per_mol": 5.7}
{"conformer": "4", "shape": "O1-C2-C3-C4 -112°; C2-C3-C4-C5 73°; C3-C4-C5-C6 -173°; C4-C5-C6-F7 -179°; C3-C4-O9-C10 102°", "delta_e_kj_per_mol": 6.1}
{"conformer": "5", "shape": "O1-C2-C3-C4 129°; C2-C3-C4-C5 174°; C3-C4-C5-C6 -174°; C4-C5-C6-F7 64°; C3-C4-O9-C10 115°", "delta_e_kj_per_mol": 7.1}